**Enthalpies of homolysis (computed, isolated molecules, 298.15 K, some bonds left out, ±2 kJ/mol)**

**CC1CCCC(O)C1**

bond	radicals formed	enthalpy of homolysis (kJ/mol)
O-H	CC1CCCC([O])C1 + [H]	442
C-H	[CH2]C1CCCC(O)C1 + [H]	427
C-H	CC1CC[CH]C(O)C1 + [H]	418
C-H	CC1[CH]C(O)CCC1 + [H]	418
C-H	CC1[CH]CCC(O)C1 + [H]	416
C-H	CC1C[CH]CC(O)C1 + [H]	414
C-H	C[C]1CCCC(O)C1 + [H]	406
C-O	CC1C[CH]CCC1 + [OH]	401
C-H	CC1CCC[C](O)C1 + [H]	394
C-C	[CH3] + OC1C[CH]CCC1	373

**C[Si](C)(C)CC(=O)ON=CCO**

bond	radicals formed	enthalpy of homolysis (kJ/mol)
O-H	C[Si](C)(C)CC(=O)ON=CC[O] + [H]	449
C-H	[CH2][Si](C)(C)CC(=O)ON=CCO + [H]	424
C-H	C[Si](C)(C)[CH]C(=O)ON=CCO + [H]	404
C-C	[CH]=NOC(=O)C[Si](C)(C)C + [CH2]O	392
C-C	[CH2][Si](C)(C)C + O=[C]ON=CCO	392
C-Si	[CH3] + C[Si](C)CC(=O)ON=CCO	389
C-Si	C[Si](C)C + [CH2]C(=O)ON=CCO	380
C-O	[CH2]C=NOC(=O)C[Si](C)(C)C + [OH]	338
C-H	C[Si](C)(C)CC(=O)ON=C[CH]O + [H]	325
C-O	C[Si](C)(C)C[C]=O + [O]N=CCO	309
N-O	C[Si](C)(C)CC([O])=O + [N]=CCO	214

**CC(=O)NC(C)(C)CCO**

bond	radicals formed	enthalpy of homolysis (kJ/mol)
N-H	CC(=O)[N]C(C)(C)CCO + [H]	449
O-H	CC(=O)NC(C)(C)CC[O] + [H]	442
C-H	[CH2]C(C)(CCO)NC(C)=O + [H]	433
C-H	CC(=O)NC(C)(C)[CH]CO + [H]	416
C-H	[CH2]C(=O)NC(C)(C)CCO + [H]	412
C-N	CC([NH])=O + C[C](C)CCO	401
C-N	C[C]=O + CC(C)([NH])CCO	398
C-O	[CH2]CC(C)(C)NC(C)=O + [OH]	398
C-H	CC(=O)NC(C)(C)C[CH]O + [H]	397
C-C	[CH2]C(C)(C)NC(C)=O + [CH2]O	373
C-C	[CH3] + CC(C)(CCO)N[C]=O	365
C-C	C[C](C)NC(C)=O + [CH2]CO	358
C-C	C[C](CCO)NC(C)=O + [CH3]	352